# Conformers (computed, isolated molecules, atoms numbered as in the SMILES, hydrogens last, ±0.004 eV)

## CS[P@@H]CCF

conformer,shape,ΔE (eV)
1,C1-S2-P3-C4 108°; S2-P3-C4-C5 53°; P3-C4-C5-F6 63°,0.000
2,C1-S2-P3-C4 -53°; S2-P3-C4-C5 -74°; P3-C4-C5-F6 -179°,0.020
3,C1-S2-P3-C4 114°; S2-P3-C4-C5 -76°; P3-C4-C5-F6 -179°,0.022
4,C1-S2-P3-C4 103°; S2-P3-C4-C5 -95°; P3-C4-C5-F6 61°,0.026
5,C1-S2-P3-C4 -58°; S2-P3-C4-C5 176°; P3-C4-C5-F6 -63°,0.044

## CC(=O)O/C=C(/C)O

conformer,shape,ΔE (eV)
1,C1-C2-O4-C5 -180°; C2-O4-C5-C6 180°; C5-C6-O8-H16 0°,0.000
2,C1-C2-O4-C5 180°; C2-O4-C5-C6 1°; C5-C6-O8-H16 -1°; hydrogen bond O8-H···O3 1.67 Å,0.101
3,C1-C2-O4-C5 180°; C2-O4-C5-C6 -180°; C5-C6-O8-H16 -180°,0.165
4,C1-C2-O4-C5 1°; C2-O4-C5-C6 127°; C5-C6-O8-H16 4°,0.225